Reaction enthalpies from bond strengths (computed, gas phase, 298.15 K, bond dissociation enthalpies in kJ/mol, ±2 kJ/mol)

O=CCC#CCCl + bromine, BrBr → O=CCBr + ClCC#CBr: ΔH 24.4 kJ/mol
  broken: C-C in O=CCC#CCCl 490.3, Br-Br in bromine, BrBr 192.5
  formed: C-Br in O=CCBr 256.4, C-Br in ClCC#CBr 402.0